**Calculated deprotonation enthalpies (isolated molecules, 298.15 K, ±0.5 kcal/mol)**

O=C(C=CCCc1ccccc1)CF:

ion formed: atom; deprotonation enthalpy (kcal/mol)
O=C(C=CCCc1ccccc1)[CH-]F: C; 357.6

N#CC1CC(C2CC2)OC1=O:

N#C[C-]1CC(C2CC2)OC1=O: C; 337.4

CS(=O)(=O)c1nccc(Cc2ccccc2)n1:

[CH2-]S(=O)(=O)c1nccc(Cc2ccccc2)n1: C; 362.0

CC(C#N)C(F)(F)F:

C[C-](C#N)C(F)(F)F: C; 352.1

CCCOC(=O)C(O)[N+](=O)[O-]:

CCCOC(=O)[C-](O)[N+](=O)[O-]: C; 338.4

CC(C)c1ccnc(CO)n1:

CC(C)c1ccnc(C[O-])n1: O; 376.1

CN(C)CC(=O)N(C)CCO:

CN(C)[CH-]C(=O)N(C)CCO: C; 368.7
CN(C)CC(=O)N(C)CC[O-]: O; 369.1

Cc1c(B(O)OCCO)n[nH]c1F:

Cc1c(B(O)OCCO)n[n-]c1F: N; 334.1
Cc1c(B([O-])OCCO)n[nH]c1F: O; 344.7

Nc1ccc2cccc(C(=O)O)c2c1:

Nc1ccc2cccc(C(=O)[O-])c2c1: O; 339.5
[NH-]c1ccc2cccc(C(=O)O)c2c1: N; 353.6

CS(=O)CC(N)C1CC1:

[CH2-]S(=O)CC(N)C1CC1: C; 371.4
CS(=O)[CH-]C(N)C1CC1: C; 372.7
CS(=O)CC([NH-])C1CC1: N; 380.0